Computed conformers (isolated molecules, atoms numbered as in the SMILES, hydrogens last, from a machine-learned potential, ±0.004 eV):

O=C[C@@H](/C=C/C1CC1)c1ccccc1

conformer: shape | ΔE (eV)
- 1: O1-C2-C3-C4 -1°; C2-C3-C4-C5 135°; C4-C5-C6-C7 92°; C2-C3-C9-C10 124° | 0.000
- 2: O1-C2-C3-C4 -9°; C2-C3-C4-C5 -126°; C4-C5-C6-C7 91°; C2-C3-C9-C10 127° | 0.015
- 3: O1-C2-C3-C4 119°; C2-C3-C4-C5 -22°; C4-C5-C6-C7 17°; C2-C3-C9-C10 -85° | 0.017
- 4: O1-C2-C3-C4 -1°; C2-C3-C4-C5 135°; C4-C5-C6-C7 -32°; C2-C3-C9-C10 127° | 0.027
- 5: O1-C2-C3-C4 116°; C2-C3-C4-C5 -22°; C4-C5-C6-C7 47°; C2-C3-C9-C10 96° | 0.042

C=C(C)[C@@H](Br)CCCCO

- 1: C1-C2-C4-Br5 112°; C2-C4-C6-C7 59°; C4-C6-C7-C8 59°; C6-C7-C8-C9 55°; C7-C8-C9-O10 56° | 0.000
- 2: C1-C2-C4-Br5 111°; C2-C4-C6-C7 169°; C4-C6-C7-C8 159°; C6-C7-C8-C9 -65°; C7-C8-C9-O10 -56° | 0.006
- 3: C1-C2-C4-Br5 111°; C2-C4-C6-C7 170°; C4-C6-C7-C8 -180°; C6-C7-C8-C9 178°; C7-C8-C9-O10 -178° | 0.016
- 4: C1-C2-C4-Br5 113°; C2-C4-C6-C7 59°; C4-C6-C7-C8 64°; C6-C7-C8-C9 173°; C7-C8-C9-O10 66° | 0.017
- 5: C1-C2-C4-Br5 111°; C2-C4-C6-C7 169°; C4-C6-C7-C8 175°; C6-C7-C8-C9 63°; C7-C8-C9-O10 178° | 0.044

C[C@@H]1CCC[C@@](S)(NC(=O)Nc2ccccc2)CC1

- 1: C5-C6-S7-H30 175°; C5-C6-N8-C9 -173°; C6-N8-C9-O10 -14°; N8-C9-N11-C12 4°; C9-N11-C12-C13 -63° | 0.000
- 2: C5-C6-S7-H30 59°; C5-C6-N8-C9 164°; C6-N8-C9-O10 -142°; N8-C9-N11-C12 -178°; C9-N11-C12-C13 -179° | 0.025
- 3: C5-C6-S7-H30 64°; C5-C6-N8-C9 -67°; C6-N8-C9-O10 9°; N8-C9-N11-C12 -179°; C9-N11-C12-C13 -3° | 0.064
- 4: C5-C6-S7-H30 -170°; C5-C6-N8-C9 61°; C6-N8-C9-O10 10°; N8-C9-N11-C12 -179°; C9-N11-C12-C13 -4° | 0.089
- 5: C5-C6-S7-H30 69°; C5-C6-N8-C9 164°; C6-N8-C9-O10 -145°; N8-C9-N11-C12 -179°; C9-N11-C12-C13 2° | 0.094

CN(C)C[C@@H](O)C#N

- 1: C1-N2-C4-C5 148°; N2-C4-C5-O6 -44°; C4-C5-O6-H18 33°; hydrogen bond O6-H···N2 2.08 Å | 0.000
- 2: C1-N2-C4-C5 -160°; N2-C4-C5-O6 49°; C4-C5-O6-H18 -30°; hydrogen bond O6-H···N2 2.10 Å | 0.011
- 3: C1-N2-C4-C5 -83°; N2-C4-C5-O6 175°; C4-C5-O6-H18 175° | 0.143
- 4: C1-N2-C4-C5 -84°; N2-C4-C5-O6 74°; C4-C5-O6-H18 -178° | 0.152
- 5: C1-N2-C4-C5 155°; N2-C4-C5-O6 173°; C4-C5-O6-H18 70° | 0.154

CS(=O)(=O)/C=C/c1ccc(F)c2cnccc12

- 1: C1-S2-C5-C6 115°; C5-C6-C7-C8 -32° | 0.000
- 2: C1-S2-C5-C6 -112°; C5-C6-C7-C8 -29° | 0.009

CC(C)O[C@@]1(CS(C)(=O)=O)[C@H](C)CC[C@@H]1C=O

- 1: C1-C2-O4-C5 135°; C2-O4-C5-C6 -67°; O4-C5-C6-S7 -56°; C5-C6-S7-C8 -144°; C14-C15-C16-O17 -81° | 0.000
- 2: C1-C2-O4-C5 -68°; C2-O4-C5-C6 -42°; O4-C5-C6-S7 -62°; C5-C6-S7-C8 -162°; C14-C15-C16-O17 -89° | 0.035
- 3: C1-C2-O4-C5 138°; C2-O4-C5-C6 -82°; O4-C5-C6-S7 -66°; C5-C6-S7-C8 63°; C14-C15-C16-O17 3° | 0.126
- 4: C1-C2-O4-C5 138°; C2-O4-C5-C6 -75°; O4-C5-C6-S7 -54°; C5-C6-S7-C8 -160°; C14-C15-C16-O17 -7° | 0.128
- 5: C1-C2-O4-C5 -128°; C2-O4-C5-C6 -155°; O4-C5-C6-S7 56°; C5-C6-S7-C8 -87°; C14-C15-C16-O17 155° | 0.138